Vibrations, calculated (gas phase, harmonic)

C#CC/C=C(/O)Cc1ccc(OC)cc1, C13H14O2

Frequencies (harmonic, cm-1): 20, 30, 34, 63, 98, 110, 178, 189, 257, 263, 276, 325, 336, 364, 378, 410, 426, 440, 459, 510, 529, 595, 620, 642, 644, 645, 725, 778, 812, 829, 843, 848, 867, 923, 942, 950, 968, 990, 1032, 1082, 1089, 1127, 1174, 1183, 1196, 1214, 1220, 1228, 1266, 1281, 1296, 1320, 1332, 1340, 1361, 1407, 1454, 1478, 1480, 1487, 1507, 1517, 1554, 1629, 1664, 1755, 2170, 3022, 3041, 3055, 3090, 3092, 3116, 3160, 3167, 3172, 3187, 3205, 3220, 3463, 3776
Zero-point energy: 6.443 eV
Entropy at 298.15 K (vibrations below 60 cm^-1 counted as 60): 512.2 J/(mol K)
Rotational constants (GHz): 1.199, 0.295, 0.254

C#CC/C=C(\O)Cc1ccc(OC)cc1, C13H14O2

Frequencies (harmonic, cm-1): 19, 21, 53, 66, 95, 104, 164, 215, 227, 256, 262, 319, 325, 351, 373, 388, 425, 449, 499, 524, 542, 578, 640, 643, 648, 662, 728, 768, 805, 826, 840, 862, 881, 932, 948, 960, 970, 985, 1031, 1082, 1091, 1127, 1183, 1186, 1191, 1196, 1214, 1228, 1242, 1282, 1300, 1322, 1339, 1341, 1368, 1398, 1453, 1477, 1479, 1480, 1507, 1517, 1553, 1629, 1664, 1764, 2175, 3022, 3035, 3036, 3091, 3098, 3101, 3159, 3171, 3176, 3199, 3207, 3220, 3464, 3783
Zero-point energy: 6.443 eV
Entropy at 298.15 K (vibrations below 60 cm^-1 counted as 60): 514.6 J/(mol K)
Rotational constants (GHz): 1.401, 0.237, 0.218

C#CC/C=C(/O)Cc1ccccc1, C12H12O

Frequencies (harmonic, cm-1): 20, 35, 43, 94, 110, 215, 231, 267, 322, 361, 404, 410, 429, 465, 485, 495, 570, 628, 645, 649, 659, 710, 749, 816, 838, 858, 861, 915, 943, 945, 964, 988, 1005, 1019, 1050, 1099, 1105, 1161, 1173, 1202, 1220, 1228, 1238, 1294, 1315, 1330, 1346, 1369, 1442, 1471, 1487, 1492, 1534, 1634, 1653, 1740, 2172, 3044, 3063, 3098, 3117, 3142, 3168, 3174, 3186, 3195, 3207, 3463, 3823
Zero-point energy: 5.553 eV
Entropy at 298.15 K (vibrations below 60 cm^-1 counted as 60): 462.4 J/(mol K)
Rotational constants (GHz): 1.198, 0.531, 0.404